Computed reaction enthalpies from bond strengths (isolated molecules, 298.15 K, bond dissociation enthalpies in kJ/mol, ±2 kJ/mol):

C=Cc1cncc(C2CC2)c1 + hydrogen bromide (Br) -> bromocyclopropane (BrC1CC1) + 3-vinylpyridine (C=Cc1cccnc1): ΔH 41.2 kJ/mol
  broken: C-C in C=Cc1cncc(C2CC2)c1 473.7, Br-H in hydrogen bromide (Br) 364.7
  formed: C-Br in bromocyclopropane (BrC1CC1) 324.3, C-H in 3-vinylpyridine (C=Cc1cccnc1) 472.9